Conformers of COCNC(=O)c1cccc(C(=O)O)c1 (calculated, isolated molecules, atoms numbered as in the SMILES, hydrogens last, ±0.1 kcal/mol)

| conformer | shape | ΔE (kcal/mol) |
| --- | --- | --- |
| 1 | C1-O2-C3-N4 -70°; O2-C3-N4-C5 102°; C3-N4-C5-O6 6°; N4-C5-C7-C8 -159°; C10-C11-C12-O13 -179° | 0.00 |
| 2 | C1-O2-C3-N4 -70°; O2-C3-N4-C5 103°; C3-N4-C5-O6 6°; N4-C5-C7-C8 -157°; C10-C11-C12-O13 1° | 0.23 |
| 3 | C1-O2-C3-N4 -70°; O2-C3-N4-C5 102°; C3-N4-C5-O6 5°; N4-C5-C7-C8 30°; C10-C11-C12-O13 -179° | 1.14 |
| 4 | C1-O2-C3-N4 -179°; O2-C3-N4-C5 177°; C3-N4-C5-O6 4°; N4-C5-C7-C8 163°; C10-C11-C12-O13 -179° | 3.23 |
| 5 | C1-O2-C3-N4 -179°; O2-C3-N4-C5 179°; C3-N4-C5-O6 4°; N4-C5-C7-C8 161°; C10-C11-C12-O13 -1° | 3.37 |